Computed conformers of N#C/C(=N/[C@H]1[C@@H](CO)CCC[C@@H]1C(F)(F)F)n1ncnn1 (gas phase, atoms numbered as in the SMILES, hydrogens last, from a machine-learned potential, ±0.1 kcal/mol):

{"conformer": "1", "shape": "C3-N4-C5-C6 114°; C5-C6-C7-O8 -49°; C6-C7-O8-H26 180°; C11-C12-C13-F14 -64°; C2-C3-N17-N18 -140°; N4 on C5 axial; C7 on C6 equatorial; C13 on C12 axial", "energy_above_the_lowest_kcal_per_mol": 0.00}
{"conformer": "2", "shape": "C3-N4-C5-C6 133°; C5-C6-C7-O8 -50°; C6-C7-O8-H26 -72°; C11-C12-C13-F14 178°; C2-C3-N17-N18 34°; N4 on C5 axial; C7 on C6 equatorial; C13 on C12 axial", "energy_above_the_lowest_kcal_per_mol": 0.53}
{"conformer": "3", "shape": "C3-N4-C5-C6 112°; C5-C6-C7-O8 -48°; C6-C7-O8-H26 -73°; C11-C12-C13-F14 176°; C2-C3-N17-N18 -149°; N4 on C5 axial; C7 on C6 equatorial; C13 on C12 axial", "energy_above_the_lowest_kcal_per_mol": 0.89}
{"conformer": "4", "shape": "C3-N4-C5-C6 136°; C5-C6-C7-O8 -51°; C6-C7-O8-H26 -72°; C11-C12-C13-F14 59°; C2-C3-N17-N18 -147°; N4 on C5 axial; C7 on C6 equatorial; C13 on C12 axial", "energy_above_the_lowest_kcal_per_mol": 0.91}
{"conformer": "5", "shape": "C3-N4-C5-C6 100°; C5-C6-C7-O8 67°; C6-C7-O8-H26 167°; C11-C12-C13-F14 60°; C2-C3-N17-N18 -180°; N4 on C5 axial; C7 on C6 equatorial; C13 on C12 axial", "energy_above_the_lowest_kcal_per_mol": 2.21}